Computed forces (±0.2 kcal/mol/Å), one bond to hydrogen stretched or pressed. Atoms in the order of the SMILES, hydrogens last

molecule                       bond     relaxed length (Å)  length (Å)  force on H, away from its neighbour (kcal/mol/Å)  energy above the relaxed shape (kcal/mol)
C=C[C@H](C[C@@H](C=C)C1CC1)OC  C12–H30  1.087               1.304       -92.6                                             12.3